Conformers of CC(=O)C[C@@H]1C(=O)OC[C@H]1C(C)(C)C, computed (isolated molecules, atoms numbered as in the SMILES, hydrogens last, from a machine-learned potential, ±0.004 eV)

conformer	shape	relative energy (eV)
1	C1-C2-C4-C5 -176°; C2-C4-C5-C6 59°; C9-C10-C11-C12 58°	0.000
2	C1-C2-C4-C5 177°; C2-C4-C5-C6 -172°; C9-C10-C11-C12 -64°	0.036
3	C1-C2-C4-C5 87°; C2-C4-C5-C6 -174°; C9-C10-C11-C12 179°	0.051
4	C1-C2-C4-C5 -109°; C2-C4-C5-C6 64°; C9-C10-C11-C12 65°	0.060
5	C1-C2-C4-C5 -46°; C2-C4-C5-C6 -61°; C9-C10-C11-C12 -64°	0.120